**Conformers of O=C(O)[C@H]1CCC[C@H](CCc2ccccc2)C1, calculated (gas phase, atoms numbered as in the SMILES, hydrogens last, ±0.1 kcal/mol)**

conformer	shape	ΔE (kcal/mol)
1	O1-C2-O3-H18 0°; O1-C2-C4-C5 -138°; C7-C8-C9-C10 61°; C8-C9-C10-C11 56°; C9-C10-C11-C12 -113°; C2 on C4 axial; C9 on C8 equatorial	0.00
2	O1-C2-O3-H18 -1°; O1-C2-C4-C5 -134°; C7-C8-C9-C10 175°; C8-C9-C10-C11 -175°; C9-C10-C11-C12 -80°; C2 on C4 axial; C9 on C8 equatorial	0.14
3	O1-C2-O3-H18 0°; O1-C2-C4-C5 6°; C7-C8-C9-C10 -63°; C8-C9-C10-C11 179°; C9-C10-C11-C12 89°; C2 on C4 axial; C9 on C8 equatorial	0.96
4	O1-C2-O3-H18 0°; O1-C2-C4-C5 -131°; C7-C8-C9-C10 -63°; C8-C9-C10-C11 180°; C9-C10-C11-C12 -90°; C2 on C4 axial; C9 on C8 equatorial	1.06
5	O1-C2-O3-H18 0°; O1-C2-C4-C5 123°; C7-C8-C9-C10 63°; C8-C9-C10-C11 59°; C9-C10-C11-C12 -108°; C2 on C4 equatorial; C9 on C8 axial	1.55